## Enthalpies of isomers, computed (isolated molecules, 298.15 K)

### C10H8O (±0.02 eV)

| isomer | relative enthalpy (eV) |
| --- | --- |
| O=CC=C=Cc1ccccc1 | 0.000 |
| C#CCc1ccc(CC#C)o1 | 2.386 |

### C9H10O2S (±0.02 eV)

| isomer | relative enthalpy (eV) |
| --- | --- |
| CSCC(=O)Oc1ccccc1 | 0.000 |
| O=C(Cc1ccccc1)[C@H](O)S | 0.149 |
| O=C(CS)[C@H](O)c1ccccc1 | 0.206 |
| CC(=O)CC(=O)Cc1cccs1 | 0.263 |
| CSC(=O)COc1ccccc1 | 0.371 |
| CC#CC(O)(O)Cc1cccs1 | 1.715 |
| C#C[C@H](O)[C@H](O)Cc1cccs1 | 2.154 |
| C#C[C@](O)(Cc1cccs1)OC | 2.367 |

### C16H29N5O2S (±0.04 eV)

| isomer | relative enthalpy (eV) |
| --- | --- |
| NNC1(C(=O)N[C@H]2C[C@H]3CSCN[C@H]3[C@H](/C=N/O)C2)CCCCC1 | 0.000 |
| CNCC(C)(C)c1ccnnc1O[C@H](N)O[C@@H]1CCCSCNC1 | 0.282 |

### C13H23N8PS (±0.014 eV)

| isomer | relative enthalpy (eV) |
| --- | --- |
| CP(C)[C@](C)(C[C@](C)(CN)c1nnn[nH]1)[C@H]1Cc2nsnc2N1 | 0.000 |
| CP(C)[C@](C)(C[C@@](C)(CN)c1nnn[nH]1)[C@@H]1Cc2nsnc2N1 | 0.051 |
| CP(C)[C@](C)(C[C@@](C)(CN)c1nnn[nH]1)[C@H]1Cc2nsnc2N1 | 0.052 |
| CP(C)[C@](C)(C[C@](C)(CN)c1nnn[nH]1)[C@@H]1Cc2nsnc2N1 | 0.071 |

### C11H19NO (±0.01 eV)

| isomer | relative enthalpy (eV) |
| --- | --- |
| O=C[C@H]1CC[C@@H]2CCNCC[C@H]2C1 | 0.000 |
| O=C[C@H]1CC[C@H]2CCNCC[C@@H]2C1 | 0.022 |
| O=C[C@H]1CC[C@@H]2CCNCC[C@@H]2C1 | 0.187 |
| O=C[C@H]1CC[C@H]2CCNCC[C@H]2C1 | 0.196 |

### C6H8ClF3 (±0.02 eV)

| isomer | relative enthalpy (eV) |
| --- | --- |
| FC(F)(F)[C@H]1CC[C@H](Cl)C1 | 0.000 |
| FC(F)(F)[C@H]1CCC[C@@H]1Cl | 0.084 |
| FC(F)[C@H]1C[C@@H](F)[C@H](Cl)C1 | 0.524 |
| C=CC[C@H](Cl)CC(F)(F)F | 0.793 |

### C10H18FN3OS (±0.011 eV)

| isomer | relative enthalpy (eV) |
| --- | --- |
| C[C@H]1CCN[C@@](F)(C(=O)NC2CSC2)CN1 | 0.000 |
| C[C@H]1CCN[C@](F)(C(=O)NC2CSC2)CN1 | 0.036 |

### C12H12O2 (±0.01 eV)

| isomer | relative enthalpy (eV) |
| --- | --- |
| C=C/C=C(/C=O)c1ccc(OC)cc1 | 0.000 |
| C=C/C=C(\C=O)c1ccc(OC)cc1 | 0.119 |